Computed reaction enthalpies from bond strengths (gas phase, 298.15 K, bond dissociation enthalpies in kJ/mol, ±2 kJ/mol)

CC1CCN(C(C)(C)C)C1 + O -> CO + CC1CCN(C(C)C)C1: ΔH 65.1 kJ/mol
  broken: C-C in CC1CCN(C(C)(C)C)C1 333.8, O-H in O 496.4
  formed: C-O in CO 384.1, C-H in CC1CCN(C(C)C)C1 381.0

O=C(CC1CCCCC1)c1ccccn1 + Br -> BrC1CCCCC1 + CC(=O)c1ccccn1: ΔH 7.9 kJ/mol
  broken: C-C in O=C(CC1CCCCC1)c1ccccn1 346.3, Br-H in Br 364.7
  formed: C-Br in BrC1CCCCC1 303.1, C-H in CC(=O)c1ccccn1 400.0